# Electron affinities of radicals, computed (isolated molecules, 298.15 K, ±2 kJ/mol)

radical	anion	electron affinity (kJ/mol)
O=C([N]CC1CC1)c1cccc(F)c1	O=C([N-]CC1CC1)c1cccc(F)c1	302
C=C(C)C=CC1CC1[N]C(C)=O	C=C(C)C=CC1CC1[N-]C(C)=O	254
[CH2]C(=O)NC1CC1C=CC(=C)C	C=C(C)C=CC1CC1NC([CH2-])=O	167
[CH2]C(=O)NC(O)C(=O)OCCl	[CH2-]C(=O)NC(O)C(=O)OCCl	217
CC(=O)[N]C(O)C(=O)OCCl	CC(=O)[N-]C(O)C(=O)OCCl	342
CC(=O)N[C](O)C(=O)OCCl	CC(=O)N[C-](O)C(=O)OCCl	186
CC(=O)NC([O])C(=O)OCCl	CC(=O)NC([O-])C(=O)OCCl	308